Reaction energies (calculated, isolated molecules, 298.15 K, ±0.6 kcal/mol):

reaction	heat of reaction (kcal/mol)
COc1ccncc1S + chlorine, ClCl -> COc1cc(Cl)ncc1S + hydrogen chloride, Cl	-30.6
COc1ccncc1S + chlorine, ClCl -> COc1ccnc(Cl)c1S + hydrogen chloride, Cl	-30.7
OCC(Br)c1ccc(F)cc1 + chlorine, ClCl -> OCC(Cl)(Br)c1ccc(F)cc1 + hydrogen chloride, Cl	-25.2
OCC(Br)c1ccc(F)cc1 -> C=C(Br)c1ccc(F)cc1 + water, O	10.4
ON=CC1CCSCC1 + chlorine, ClCl -> ON=CC1(Cl)CCSCC1 + hydrogen chloride, Cl	-31.2
ON=CC1CCSCC1 + hydrogen peroxide, OO -> O=S1CCC(C=NO)CC1 + water, O	-52.8
N#Cc1cnc(CN)cn1 + water, O -> NCc1cnc(C(N)=O)cn1	-24.5
N#Cc1cnc(CN)cn1 + nitric acid, O[N+](=O)[O-] -> N#Cc1cnc(CN)c([N+](=O)[O-])n1 + water, O	-23.0
CC(=O)CC(=O)CBr + hydroxylamine, NO -> CC(CC(=O)CBr)=NO + water, O	-11.3
CC(=O)CC(=O)CBr + water, O -> CC(=O)CC(O)(O)CBr	-10.1
C#Cc1cc(C=C)oc1C(C)(C)C + bromine, BrBr -> C#Cc1cc(C(Br)CBr)oc1C(C)(C)C	-25.1
C#Cc1cc(C=C)oc1C(C)(C)C + hydrogen, [H][H] -> C#Cc1cc(CC)oc1C(C)(C)C	-27.4
C=CCOC(=O)c1cccc([N+](=O)[O-])c1 + methane, C -> ethylene, C=C + CCOC(=O)c1cccc([N+](=O)[O-])c1	3.2
C=CCOC(=O)c1cccc([N+](=O)[O-])c1 + hydrogen chloride, Cl -> CC(Cl)COC(=O)c1cccc([N+](=O)[O-])c1	-17.9
OCc1cccc(F)n1 + chlorine, ClCl -> OCc1cc(Cl)cc(F)n1 + hydrogen chloride, Cl	-28.3
OCc1cccc(F)n1 + nitric acid, O[N+](=O)[O-] -> O=[N+]([O-])c1ccc(CO)nc1F + water, O	-21.4